Calculated reaction energies (isolated molecules, 298.15 K, ±0.6 kcal/mol)

reaction	reaction enthalpy (kcal/mol)	ΔG (kcal/mol)
COCN=CCN(C)C + chlorine, ClCl ⇌ COCN=CCN(C)CCl + hydrogen chloride, Cl	-34.3	-33.8
COCN=CCN(C)C + methane, C ⇌ C=NCOC + CCN(C)C	7.8	6.3
COCN=CCN(C)C + methane, C ⇌ CC=NCOC + trimethylamine, CN(C)C	2.8	1.8
COCN=CCN(C)C + chlorine, ClCl ⇌ COCN=CC(Cl)N(C)C + hydrogen chloride, Cl	-34.0	-33.6
COCN=CCN(C)C + hydrogen, [H][H] ⇌ COCNCCN(C)C	-24.2	-14.7
CCCSSCCN + chlorine, ClCl ⇌ CCC(Cl)SSCCN + hydrogen chloride, Cl	-28.3	-27.2
CCCSSCCN + chlorine, ClCl ⇌ CCCSSC(Cl)CN + hydrogen chloride, Cl	-29.6	-28.8
CCCSSCCN + hydrogen, [H][H] ⇌ CCCS + NCCS	-3.9	-7.9
CCCSSCCN + methane, C ⇌ CCCSSC + ethylamine, CCN	4.9	2.1
CCCSSCCN + methane, C ⇌ propane, CCC + CSSCCN	4.1	2.1
CC(N)(O)C(=O)O + methanol, CO ⇌ COC(=O)C(C)(N)O + water, O	-3.7	-2.9
CC(N)(O)C(=O)O ⇌ CC(N)O + carbon dioxide, O=C=O	-3.9	-15.3
CC(N)(O)C(=O)O + methylamine, CN ⇌ CNC(=O)C(C)(N)O + water, O	-10.6	-10.2
CC(N)(O)C(=O)O + methane, C ⇌ acetic acid, CC(=O)O + CC(N)O	5.2	1.8
CC(N)(O)C(=O)O + methane, C ⇌ ethane, CC + NC(O)C(=O)O	7.8	6.7
CC(N)(O)C(=O)O ⇌ C=C(N)C(=O)O + water, O	12.1	0.5
CC(N)(O)C(=O)O + chlorine, ClCl ⇌ NC(O)(CCl)C(=O)O + hydrogen chloride, Cl	-26.1	-25.5
O=C(S)C(=O)CF + hydrogen cyanide, C#N ⇌ N#CC(O)(CF)C(=O)S	-11.9	-0.7
O=C(S)C(=O)CF + methane, C ⇌ CC(=O)C(=O)S + fluoromethane, CF	-0.3	-1.8
O=C(S)C(=O)CF + methanol, CO ⇌ COC(O)(CF)C(=O)S	-14.0	-0.9
O=C(S)C(=O)CF + methane, C ⇌ CC(=O)CF + O=CS	2.2	-0.4
O=C(S)C(=O)CF + hydrogen, [H][H] ⇌ O=C(S)C(O)CF	-21.2	-12.2
O=C(S)C(=O)CF + hydroxylamine, NO ⇌ O=C(S)C(CF)=NO + water, O	-12.5	-11.1
O=C(S)C(=O)CF + water, O ⇌ O=C(S)C(O)(O)CF	-9.2	2.5
O=C(S)C(=O)CF + chlorine, ClCl ⇌ O=C(S)C(=O)C(F)Cl + hydrogen chloride, Cl	-26.4	-25.8
C=CCC(=O)OC + methane, C ⇌ ethylene, C=C + CCC(=O)OC	3.9	3.0
C=CCC(=O)OC + hydrogen chloride, Cl ⇌ COC(=O)CC(C)Cl	-18.1	-7.1
C=CCC(=O)OC + methane, C ⇌ propene, C=CC + methyl acetate, COC(C)=O	1.3	-1.0
C=CCC(=O)OC + hydrogen, [H][H] ⇌ CCCC(=O)OC	-31.2	-22.2
C=CCC(=O)OC + bromine, BrBr ⇌ COC(=O)CC(Br)CBr	-29.9	-18.1
C=CCC(=O)OC + hydrogen bromide, Br ⇌ COC(=O)CC(C)Br	-19.9	-8.8
C=CCC(=O)OC + water, O ⇌ COC(=O)CC(C)O	-15.7	-3.8
C=CCC(=O)OC + chlorine, ClCl ⇌ C=CCC(=O)OCCl + hydrogen chloride, Cl	-28.1	-27.6
CC(CCF)=NO + chlorine, ClCl ⇌ CC(=NO)C(Cl)CF + hydrogen chloride, Cl	-27.8	-27.6
CC(CCF)=NO + hydrogen, [H][H] ⇌ CC(CCF)NO	-11.6	-2.9
CC(CCF)=NO + methane, C ⇌ CC=NO + CCCF	6.9	4.6
CC(CCF)=NO + chlorine, ClCl ⇌ ON=C(CCl)CCF + hydrogen chloride, Cl	-26.6	-26.1
CC(CCF)=NO + methane, C ⇌ CCC(C)=NO + fluoromethane, CF	6.0	4.3
NCC1(N)CCOC1 + chlorine, ClCl ⇌ NCC1(N)COCC1Cl + hydrogen chloride, Cl	-30.7	-29.9
NCC1(N)CCOC1 + chlorine, ClCl ⇌ NCC1(N)CCOC1Cl + hydrogen chloride, Cl	-35.3	-34.6
NCC1(N)CCOC1 + methane, C ⇌ CC1(N)CCOC1 + methylamine, CN	5.4	3.1
CC(C)C1CCC(S)C1 + methane, C ⇌ CC1CCC(S)C1 + propane, CCC	4.3	2.5
CC(C)C1CCC(S)C1 + chlorine, ClCl ⇌ CC(C)(Cl)C1CCC(S)C1 + hydrogen chloride, Cl	-34.4	-32.8
CC(C)C1CCC(S)C1 + chlorine, ClCl ⇌ CC(C)C1CC(S)CC1Cl + hydrogen chloride, Cl	-31.8	-30.7